## Bond strengths of NC#CCc1ccncc1 (computed, gas phase, 298.15 K, machine-learned potential, ±2 kJ/mol)

bond: radicals formed | bond dissociation enthalpy (kJ/mol)
- C-H: NC#C[CH]c1ccncc1 + [H] | 323.0
- N-H: [NH]C#CCc1ccncc1 + [H] | 358.8
- C-C: [CH2]C#CN + [c]1ccncc1 | 370.3
- C-C: [C]#CN + [CH2]c1ccncc1 | 402.4
- C-H: NC#CCc1c[c]ncc1 + [H] | 445.4
- C-H: NC#CCc1[c]cncc1 + [H] | 467.9
- C-N: [NH2] + [C]#CCc1ccncc1 | 499.1